**Calculated electron affinities of radicals (gas phase, 298.15 K, from a machine-learned potential, ±0.7 kcal/mol)**

| radical | anion | electron affinity (kcal/mol) |
| --- | --- | --- |
| CC(C)(C)c1ccc2ccc([O])nc2c1 | CC(C)(C)c1ccc2ccc([O-])nc2c1 | 67.3 |
| [CH2]S(=O)(=O)c1ccc2ccc(C(C)(C)C)nc2c1 | [CH2-]S(=O)(=O)c1ccc2ccc(C(C)(C)C)nc2c1 | 57.6 |
| [CH2]S(=O)(=O)c1ccc2ccc(C(C)(C)C)cc2n1 | [CH2-]S(=O)(=O)c1ccc2ccc(C(C)(C)C)cc2n1 | 55.5 |